**Calculated bond dissociation enthalpy by substituent (gas phase, 298.15 K, ±0.5 kcal/mol)**

substituent: molecule; product; bond dissociation enthalpy (kcal/mol)
- propargyl: C#CCc1ccnc(O)c1; C#CCc1ccnc([O])c1 + [H]; 96.4
- trimethylsilyl: C[Si](C)(C)c1ccnc(O)c1; C[Si](C)(C)c1ccnc([O])c1 + [H]; 96.6
- methoxymethyl: COCc1ccnc(O)c1; COCc1ccnc([O])c1 + [H]; 96.8
- 4-aminophenyl: Nc1ccc(-c2ccnc(O)c2)cc1; Nc1ccc(-c2ccnc([O])c2)cc1 + [H]; 96.8
- benzyl: Oc1cc(Cc2ccccc2)ccn1; [O]c1cc(Cc2ccccc2)ccn1 + [H]; 96.8
- dimethylphosphino: CP(C)c1ccnc(O)c1; CP(C)c1ccnc([O])c1 + [H]; 96.9
- cyclobutyl: Oc1cc(C2CCC2)ccn1; [O]c1cc(C2CCC2)ccn1 + [H]; 96.9
- ethyl: CCc1ccnc(O)c1; CCc1ccnc([O])c1 + [H]; 96.9
- methyl: Cc1ccnc(O)c1; Cc1ccnc([O])c1 + [H]; 96.9
- isopropenyl: C=C(C)c1ccnc(O)c1; C=C(C)c1ccnc([O])c1 + [H]; 97.0
- 4-methoxyphenyl: COc1ccc(-c2ccnc(O)c2)cc1; COc1ccc(-c2ccnc([O])c2)cc1 + [H]; 97.0
- 4-methylphenyl: Cc1ccc(-c2ccnc(O)c2)cc1; Cc1ccc(-c2ccnc([O])c2)cc1 + [H]; 97.0
- silyl: Oc1cc([SiH3])ccn1; [O]c1cc([SiH3])ccn1 + [H]; 97.1
- H: Oc1ccccn1; [O]c1ccccn1 + [H]; 97.2
- hydroxymethyl: OCc1ccnc(O)c1; [O]c1cc(CO)ccn1 + [H]; 97.2
- phenyl: Oc1cc(-c2ccccc2)ccn1; [O]c1cc(-c2ccccc2)ccn1 + [H]; 97.2
- 2-hydroxyethyl: OCCc1ccnc(O)c1; [O]c1cc(CCO)ccn1 + [H]; 97.3
- carbamoyl: NC(=O)c1ccnc(O)c1; NC(=O)c1ccnc([O])c1 + [H]; 97.3
- 2-oxopropyl: CC(=O)Cc1ccnc(O)c1; CC(=O)Cc1ccnc([O])c1 + [H]; 97.3
- acetyl: CC(=O)c1ccnc(O)c1; CC(=O)c1ccnc([O])c1 + [H]; 97.3
- 2-furyl: Oc1cc(-c2ccco2)ccn1; [O]c1cc(-c2ccco2)ccn1 + [H]; 97.4
- propynyl: CC#Cc1ccnc(O)c1; CC#Cc1ccnc([O])c1 + [H]; 97.4
- 4-fluorophenyl: Oc1cc(-c2ccc(F)cc2)ccn1; [O]c1cc(-c2ccc(F)cc2)ccn1 + [H]; 97.4
- chloromethyl: Oc1cc(CCl)ccn1; [O]c1cc(CCl)ccn1 + [H]; 97.5
- 4-chlorophenyl: Oc1cc(-c2ccc(Cl)cc2)ccn1; [O]c1cc(-c2ccc(Cl)cc2)ccn1 + [H]; 97.5
- 4-pyridyl: Oc1cc(-c2ccncc2)ccn1; [O]c1cc(-c2ccncc2)ccn1 + [H]; 97.8
- 4-(trifluoromethyl)phenyl: Oc1cc(-c2ccc(C(F)(F)F)cc2)ccn1; [O]c1cc(-c2ccc(C(F)(F)F)cc2)ccn1 + [H]; 97.8
- ethynyl: C#Cc1ccnc(O)c1; C#Cc1ccnc([O])c1 + [H]; 97.8
- amino: Nc1ccnc(O)c1; Nc1ccnc([O])c1 + [H]; 97.9
- carboxy: O=C(O)c1ccnc(O)c1; [O]c1cc(C(=O)O)ccn1 + [H]; 97.9
- mercapto: Oc1cc(S)ccn1; [O]c1cc(S)ccn1 + [H]; 97.9
- methylsulfinyl: CS(=O)c1ccnc(O)c1; CS(=O)c1ccnc([O])c1 + [H]; 97.9
- 4-cyanophenyl: N#Cc1ccc(-c2ccnc(O)c2)cc1; N#Cc1ccc(-c2ccnc([O])c2)cc1 + [H]; 98.0
- 4-nitrophenyl: O=[N+]([O-])c1ccc(-c2ccnc(O)c2)cc1; [O]c1cc(-c2ccc([N+](=O)[O-])cc2)ccn1 + [H]; 98.1
- difluoromethyl: Oc1cc(C(F)F)ccn1; [O]c1cc(C(F)F)ccn1 + [H]; 98.2
- chloro: Oc1cc(Cl)ccn1; [O]c1cc(Cl)ccn1 + [H]; 98.2
- fluoro: Oc1cc(F)ccn1; [O]c1cc(F)ccn1 + [H]; 98.6
- trifluoromethyl: Oc1cc(C(F)(F)F)ccn1; [O]c1cc(C(F)(F)F)ccn1 + [H]; 98.6
- trifluoromethoxy: Oc1cc(OC(F)(F)F)ccn1; [O]c1cc(OC(F)(F)F)ccn1 + [H]; 98.7
- nitro: O=[N+]([O-])c1ccnc(O)c1; [O]c1cc([N+](=O)[O-])ccn1 + [H]; 99.2